Effects of one substituent (computed, gas phase, 298.15 K, from a machine-learned potential, ±0.5 kcal/mol)

Bond dissociation enthalpy

{"substituent": "acetamido", "molecule": "CC(=O)Nc1ccc2ccc(S)cc2n1", "product": "CC(=O)Nc1ccc2ccc(S)[c]c2n1 + [H]", "bond_dissociation_enthalpy_kcal_per_mol": 114.9}
{"substituent": "hydroxy", "molecule": "Oc1ccc2ccc(S)cc2n1", "product": "Oc1ccc2ccc(S)[c]c2n1 + [H]", "bond_dissociation_enthalpy_kcal_per_mol": 115.0}
{"substituent": "acetyl", "molecule": "CC(=O)c1ccc2ccc(S)cc2n1", "product": "CC(=O)c1ccc2ccc(S)[c]c2n1 + [H]", "bond_dissociation_enthalpy_kcal_per_mol": 115.1}
{"substituent": "H", "molecule": "Sc1ccc2cccnc2c1", "product": "Sc1[c]c2ncccc2cc1 + [H]", "bond_dissociation_enthalpy_kcal_per_mol": 115.1}
{"substituent": "chloro", "molecule": "Sc1ccc2ccc(Cl)nc2c1", "product": "Sc1[c]c2nc(Cl)ccc2cc1 + [H]", "bond_dissociation_enthalpy_kcal_per_mol": 115.4}

{"substituent": "dihydroxyboryl", "molecule": "O=C(COC(F)(F)F)OC(=O)CB(O)O", "product": "[O]C(=O)COC(F)(F)F + O=[C]CB(O)O", "bond_dissociation_enthalpy_kcal_per_mol": 91.9}
{"substituent": "dimethylamino", "molecule": "CN(C)CC(=O)OC(=O)COC(F)(F)F", "product": "CN(C)C[C]=O + [O]C(=O)COC(F)(F)F", "bond_dissociation_enthalpy_kcal_per_mol": 92.0}
{"substituent": "carbamoyl", "molecule": "NC(=O)CC(=O)OC(=O)COC(F)(F)F", "product": "NC(=O)C[C]=O + [O]C(=O)COC(F)(F)F", "bond_dissociation_enthalpy_kcal_per_mol": 92.5}
{"substituent": "H", "molecule": "CC(=O)OC(=O)COC(F)(F)F", "product": "C[C]=O + [O]C(=O)COC(F)(F)F", "bond_dissociation_enthalpy_kcal_per_mol": 92.7}
{"substituent": "cyclobutyl", "molecule": "O=C(COC(F)(F)F)OC(=O)CC1CCC1", "product": "[O]C(=O)COC(F)(F)F + O=[C]CC1CCC1", "bond_dissociation_enthalpy_kcal_per_mol": 93.3}

Exchange of bromine for chlorine with Cl

{"substituent": "tert-butyl", "molecule": "CC(C)(C)C(Br)CO", "product": "CC(C)(C)C(Cl)CO + Br", "reaction_enthalpy_kcal_per_mol": 1.8}
{"substituent": "allyl", "molecule": "C=CCC(Br)CO", "product": "C=CCC(Cl)CO + Br", "reaction_enthalpy_kcal_per_mol": 2.0}
{"substituent": "4-pyridyl", "molecule": "OCC(Br)c1ccncc1", "product": "OCC(Cl)c1ccncc1 + Br", "reaction_enthalpy_kcal_per_mol": 2.2}
{"substituent": "formyl", "molecule": "O=CC(Br)CO", "product": "O=CC(Cl)CO + Br", "reaction_enthalpy_kcal_per_mol": 2.6}
{"substituent": "trimethylsilyl", "molecule": "C[Si](C)(C)C(Br)CO", "product": "C[Si](C)(C)C(Cl)CO + Br", "reaction_enthalpy_kcal_per_mol": 3.0}